## Enthalpies of homolysis, calculated (gas phase, 298.15 K, machine-learned potential, ±0.5 kcal/mol)

### C=CC(C)CCN(C)C

bond,radicals formed,enthalpy of homolysis (kcal/mol)
C-C,C=C[CH]C + [CH2]CN(C)C,73.8
C-C,C=C[CH]CCN(C)C + methyl radical ([CH3]),75.2
C-N,C=CC(C)CC[N]C + methyl radical ([CH3]),77.8
C-N,[CH2]CC(C)C=C + C[N]C,79.5
C-C,[CH2]C(C)C=C + [CH2]N(C)C,81.8
C-H,C=C[C](C)CCN(C)C + hydrogen atom ([H]),83.5
C-H,C=CC(C)C[CH]N(C)C + hydrogen atom ([H]),92.3
C-H,[CH2]N(C)CCC(C)C=C + hydrogen atom ([H]),93.4
C-H,C=CC(C)[CH]CN(C)C + hydrogen atom ([H]),99.5
C-C,vinyl radical ([CH]=C) + C[CH]CCN(C)C,99.5
C-H,[CH2]C(C=C)CCN(C)C + hydrogen atom ([H]),101.8
C-H,C=[C]C(C)CCN(C)C + hydrogen atom ([H]),107.7
C-H,[CH]=CC(C)CCN(C)C + hydrogen atom ([H]),111.2

### O=[N+]([O-])c1ccnnn1

bond,radicals formed,enthalpy of homolysis (kcal/mol)
C-N,O=[N+][O-] + [c]1ccnnn1,60.9
C-H,O=[N+]([O-])c1c[c]nnn1 + hydrogen atom ([H]),109.4
C-H,O=[N+]([O-])c1[c]cnnn1 + hydrogen atom ([H]),114.5

### CCc1cscc1O

bond,radicals formed,enthalpy of homolysis (kcal/mol)
C-C,methyl radical ([CH3]) + [CH2]c1cscc1O,77.9
O-H,CCc1cscc1[O] + hydrogen atom ([H]),81.1
C-H,C[CH]c1cscc1O + hydrogen atom ([H]),87.5
C-H,[CH2]Cc1cscc1O + hydrogen atom ([H]),102.2
C-C,ethyl radical ([CH2]C) + Oc1[c]csc1,106.2
C-O,CCc1[c]csc1 + hydroxyl radical ([OH]),111.4
C-H,CCc1[c]scc1O + hydrogen atom ([H]),117.7
C-H,CCc1cs[c]c1O + hydrogen atom ([H]),118.5